A relaxed molecule: calculated positions (Å); atoms in the order of the SMILES, hydrogens last

{"atoms": ["C", "C", "C", "C", "O", "C", "C", "C", "O", "C", "C", "O", "H", "H", "H", "H", "H", "H", "H", "H", "H", "H", "H", "H", "H", "H"],
 "positions": [[-2.151, -0.388, 2.616], [-0.801, 0.148, 2.158], [0.317, -0.803, 2.568], [-0.792, 0.362, 0.651], [-1.866, 1.225, 0.312], [0.512, 0.963, 0.181], [0.957, 0.978, -1.084], [0.199, 0.413, -2.215], [-1.012, 0.262, -2.213], [0.968, -0.006, -3.428], [2.185, -0.812, -3.266], [2.264, 0.563, -3.612], [-2.956, 0.284, 2.336], [-2.16, -0.52, 3.698], [-2.344, -1.36, 2.159], [-0.634, 1.125, 2.623], [0.177, -1.778, 2.096], [1.304, -0.435, 2.289], [0.311, -0.952, 3.647], [-0.933, -0.61, 0.162], [-1.939, 1.168, -0.648], [1.128, 1.438, 0.936], [1.916, 1.417, -1.324], [0.371, -0.12, -4.324], [2.524, -1.053, -2.266], [2.456, -1.505, -4.052]]}

Bonds of each atom but hydrogen, with their lengths:
C1: C2 1.523, H13 1.085, H14 1.090, H15 1.091
C2: C1 1.523, C3 1.524, C4 1.522, H16 1.095
C3: C2 1.524, H17 1.092, H18 1.090, H19 1.089
C4: C2 1.522, O5 1.419, C6 1.511, H20 1.097
O5: C4 1.419, H21 0.964
C6: C4 1.511, C7 1.341, H22 1.084
C7: C6 1.341, C8 1.474, H23 1.082
C8: C7 1.474, O9 1.220, C10 1.496
O9: C8 1.220
C10: C8 1.496, C11 1.469, O12 1.427, H24 1.083
C11: C10 1.469, O12 1.420, H25 1.083, H26 1.082
O12: C10 1.427, C11 1.420

Double bonds: C6=C7, C8=O9

SMILES: CC(C)[C@@H](O)/C=C\C(=O)[C@@H]1CO1